Acidities (calculated, gas phase, 298.15 K, from a machine-learned potential, ±0.03 eV)

O=S(=O)(NCF)c1cccc(F)c1

ion formed                  atom  deprotonation enthalpy (eV)
O=S(=O)([N-]CF)c1cccc(F)c1  N     14.426

O=S(=O)(NCF)c1cccc(S)c1

ion formed                  atom  deprotonation enthalpy (eV)
O=S(=O)(NCF)c1cccc([S-])c1  S     14.277
O=S(=O)([N-]CF)c1cccc(S)c1  N     14.435

O=S(=O)(NCF)c1ccccc1

ion formed               atom  deprotonation enthalpy (eV)
O=S(=O)([N-]CF)c1ccccc1  N     14.571

O=S(=O)(NCO)c1cccc(-c2ccccc2)c1

ion formed                          atom  deprotonation enthalpy (eV)
O=S(=O)([N-]CO)c1cccc(-c2ccccc2)c1  N     14.623

O=S(=O)(NCO)c1cccc(O)c1

ion formed                  atom  deprotonation enthalpy (eV)
O=S(=O)(NCO)c1cccc([O-])c1  O     14.488
O=S(=O)([N-]CO)c1cccc(O)c1  N     14.607

O=S(=O)(NCS)c1cccc(Br)c1

ion formed                   atom  deprotonation enthalpy (eV)
O=S(=O)(NC[S-])c1cccc(Br)c1  S     14.355
O=S(=O)([N-]CS)c1cccc(Br)c1  N     14.381

O=S(=O)(NCS)c1cccc(C2CC2)c1

ion formed                      atom  deprotonation enthalpy (eV)
O=S(=O)(NC[S-])c1cccc(C2CC2)c1  S     14.435
O=S(=O)([N-]CS)c1cccc(C2CC2)c1  N     14.634

O=S(=O)(NCS)c1cccc(Cl)c1

ion formed                   atom  deprotonation enthalpy (eV)
O=S(=O)(NC[S-])c1cccc(Cl)c1  S     14.363
O=S(=O)([N-]CS)c1cccc(Cl)c1  N     14.396

O=S(=O)(NCc1ccccc1)c1cccc(Cl)c1

ion formed                          atom  deprotonation enthalpy (eV)
O=S(=O)([N-]Cc1ccccc1)c1cccc(Cl)c1  N     14.613

O=S(=O)(NCc1ccccc1)c1cccc(F)c1

ion formed                         atom  deprotonation enthalpy (eV)
O=S(=O)([N-]Cc1ccccc1)c1cccc(F)c1  N     14.622

O=S(=O)(NCc1ccccc1)c1cccc(O)c1

ion formed                         atom  deprotonation enthalpy (eV)
O=S(=O)(NCc1ccccc1)c1cccc([O-])c1  O     14.559
O=S(=O)([N-]Cc1ccccc1)c1cccc(O)c1  N     14.712

O=S(=O)(NCc1ccccc1)c1ccccc1

ion formed                      atom  deprotonation enthalpy (eV)
O=S(=O)([N-]Cc1ccccc1)c1ccccc1  N     14.757